**Conformers (calculated, gas phase, atoms numbered as in the SMILES, hydrogens last, from a machine-learned potential, ±0.4 kJ/mol)**

CS[C@H]([C@@H](S)C(C)(C)C)C(F)(F)c1nnon1

{"conformer": "1", "shape": "C1-S2-C3-C4 -144°; S2-C3-C4-S5 -37°; C3-C4-S5-H23 65°; C3-C4-C6-C7 177°; S2-C3-C10-F11 -55°", "relative_energy_kj_per_mol": 0.00}
{"conformer": "2", "shape": "C1-S2-C3-C4 -143°; S2-C3-C4-S5 -30°; C3-C4-S5-H23 -137°; C3-C4-C6-C7 63°; S2-C3-C10-F11 -55°", "relative_energy_kj_per_mol": 2.72}
{"conformer": "3", "shape": "C1-S2-C3-C4 -124°; S2-C3-C4-S5 -41°; C3-C4-S5-H23 63°; C3-C4-C6-C7 168°; S2-C3-C10-F11 69°", "relative_energy_kj_per_mol": 7.91}
{"conformer": "4", "shape": "C1-S2-C3-C4 90°; S2-C3-C4-S5 -38°; C3-C4-S5-H23 56°; C3-C4-C6-C7 -59°; S2-C3-C10-F11 -41°", "relative_energy_kj_per_mol": 12.55}
{"conformer": "5", "shape": "C1-S2-C3-C4 94°; S2-C3-C4-S5 -46°; C3-C4-S5-H23 57°; C3-C4-C6-C7 -62°; S2-C3-C10-F11 -38°", "relative_energy_kj_per_mol": 13.40}

NS(=O)(=O)[C@H]1CNc2ncccc2[C@H]1[C@](O)(F)c1ccncn1

{"conformer": "1", "shape": "H24-N1-S2-O3 161°; N1-S2-C5-C6 -47°; C13-C14-C15-O16 180°; C14-C15-O16-H34 94°; C14-C15-C18-C19 92°; hydrogen bond N1-H···O16 2.10 Å; hydrogen bond O16-H···N23 2.05 Å", "relative_energy_kj_per_mol": 0.00}
{"conformer": "2", "shape": "H24-N1-S2-O3 104°; N1-S2-C5-C6 176°; C13-C14-C15-O16 69°; C14-C15-O16-H34 -29°; C14-C15-C18-C19 -151°; hydrogen bond N1-H···N23 2.16 Å", "relative_energy_kj_per_mol": 3.76}
{"conformer": "3", "shape": "H24-N1-S2-O3 -109°; N1-S2-C5-C6 -45°; C13-C14-C15-O16 78°; C14-C15-O16-H34 147°; C14-C15-C18-C19 62°; hydrogen bond N1-H···N23 2.14 Å; hydrogen bond O16-H···N23 2.07 Å", "relative_energy_kj_per_mol": 7.49}
{"conformer": "4", "shape": "H24-N1-S2-O3 -12°; N1-S2-C5-C6 68°; C13-C14-C15-O16 -62°; C14-C15-O16-H34 109°; C14-C15-C18-C19 93°; hydrogen bond O16-H···N23 2.03 Å", "relative_energy_kj_per_mol": 12.38}
{"conformer": "5", "shape": "H24-N1-S2-O3 52°; N1-S2-C5-C6 -79°; C13-C14-C15-O16 175°; C14-C15-O16-H34 -67°; C14-C15-C18-C19 154°; hydrogen bond O16-H···O3 1.79 Å", "relative_energy_kj_per_mol": 12.64}

NS(=O)(=O)[C@H]1CNc2ncccc2[C@H]1[C@@](O)(F)c1ccncn1

{"conformer": "1", "shape": "H24-N1-S2-O3 -25°; N1-S2-C5-C6 -166°; C13-C14-C15-O16 -178°; C14-C15-O16-H34 -119°; C14-C15-C18-C19 -70°; hydrogen bond N1-H···O16 2.21 Å; hydrogen bond O16-H···N23 1.95 Å", "relative_energy_kj_per_mol": 0.00}
{"conformer": "2", "shape": "H24-N1-S2-O3 41°; N1-S2-C5-C6 -42°; C13-C14-C15-O16 -178°; C14-C15-O16-H34 30°; C14-C15-C18-C19 -80°; hydrogen bond N1-H···O16 2.19 Å; hydrogen bond O16-H···O3 1.93 Å", "relative_energy_kj_per_mol": 2.18}
{"conformer": "3", "shape": "H24-N1-S2-O3 23°; N1-S2-C5-C6 -47°; C13-C14-C15-O16 60°; C14-C15-O16-H34 -131°; C14-C15-C18-C19 -61°; hydrogen bond O16-H···N23 1.94 Å", "relative_energy_kj_per_mol": 2.44}
{"conformer": "4", "shape": "H24-N1-S2-O3 19°; N1-S2-C5-C6 -47°; C13-C14-C15-O16 171°; C14-C15-O16-H34 -132°; C14-C15-C18-C19 -70°; hydrogen bond O16-H···N23 1.93 Å", "relative_energy_kj_per_mol": 7.79}